Bond dissociation enthalpy by substituent, computed (gas phase, 298.15 K, ±0.6 kcal/mol)

substituent: molecule; product; bond dissociation enthalpy (kcal/mol)
carbamoyl: CSCC(=O)Nc1cccc(C(N)=O)c1; CSCC(=O)Nc1c[c]cc(C(N)=O)c1 + [H]; 113.0
methyl: CSCC(=O)Nc1cccc(C)c1; CSCC(=O)Nc1c[c]cc(C)c1 + [H]; 112.5
fluoro: CSCC(=O)Nc1cccc(F)c1; CSCC(=O)Nc1c[c]cc(F)c1 + [H]; 113.2
methylthio: CSCC(=O)Nc1cccc(SC)c1; CSCC(=O)Nc1c[c]cc(SC)c1 + [H]; 112.8
tert-butyl: CSCC(=O)Nc1cccc(C(C)(C)C)c1; CSCC(=O)Nc1c[c]cc(C(C)(C)C)c1 + [H]; 112.3
H: CSCC(=O)Nc1ccccc1; CSCC(=O)Nc1c[c]ccc1 + [H]; 112.6
methoxy: COc1cccc(NC(=O)CSC)c1; COc1c[c]cc(NC(=O)CSC)c1 + [H]; 112.8
amino: CSCC(=O)Nc1cccc(N)c1; CSCC(=O)Nc1c[c]cc(N)c1 + [H]; 112.7
cyclopropyl: CSCC(=O)Nc1cccc(C2CC2)c1; CSCC(=O)Nc1c[c]cc(C2CC2)c1 + [H]; 112.7
acetamido: CSCC(=O)Nc1cccc(NC(C)=O)c1; CSCC(=O)Nc1c[c]cc(NC(C)=O)c1 + [H]; 112.8
mercapto: CSCC(=O)Nc1cccc(S)c1; CSCC(=O)Nc1c[c]cc(S)c1 + [H]; 112.9
methoxycarbonyl: COC(=O)c1cccc(NC(=O)CSC)c1; COC(=O)c1c[c]cc(NC(=O)CSC)c1 + [H]; 112.9
isopropyl: CSCC(=O)Nc1cccc(C(C)C)c1; CSCC(=O)Nc1c[c]cc(C(C)C)c1 + [H]; 112.6
hydroxy: CSCC(=O)Nc1cccc(O)c1; CSCC(=O)Nc1c[c]cc(O)c1 + [H]; 112.9
bromo: CSCC(=O)Nc1cccc(Br)c1; CSCC(=O)Nc1c[c]cc(Br)c1 + [H]; 112.7
phenyl: CSCC(=O)Nc1cccc(-c2ccccc2)c1; CSCC(=O)Nc1c[c]cc(-c2ccccc2)c1 + [H]; 112.8
ethyl: CCc1cccc(NC(=O)CSC)c1; CCc1c[c]cc(NC(=O)CSC)c1 + [H]; 112.7
aminomethyl: CSCC(=O)Nc1cccc(CN)c1; CSCC(=O)Nc1c[c]cc(CN)c1 + [H]; 112.5
dimethylamino: CSCC(=O)Nc1cccc(N(C)C)c1; CSCC(=O)Nc1c[c]cc(N(C)C)c1 + [H]; 112.4
formyl: CSCC(=O)Nc1cccc(C=O)c1; CSCC(=O)Nc1c[c]cc(C=O)c1 + [H]; 113.0
ethynyl: C#Cc1cccc(NC(=O)CSC)c1; C#Cc1c[c]cc(NC(=O)CSC)c1 + [H]; 112.9
cyano: CSCC(=O)Nc1cccc(C#N)c1; CSCC(=O)Nc1c[c]cc(C#N)c1 + [H]; 113.3
hydroxymethyl: CSCC(=O)Nc1cccc(CO)c1; CSCC(=O)Nc1c[c]cc(CO)c1 + [H]; 112.6
methylsulfonyl: CSCC(=O)Nc1cccc(S(C)(=O)=O)c1; CSCC(=O)Nc1c[c]cc(S(C)(=O)=O)c1 + [H]; 113.0
trifluoromethyl: CSCC(=O)Nc1cccc(C(F)(F)F)c1; CSCC(=O)Nc1c[c]cc(C(F)(F)F)c1 + [H]; 113.2
chloro: CSCC(=O)Nc1cccc(Cl)c1; CSCC(=O)Nc1c[c]cc(Cl)c1 + [H]; 112.8
acetyl: CSCC(=O)Nc1cccc(C(C)=O)c1; CSCC(=O)Nc1c[c]cc(C(C)=O)c1 + [H]; 112.8
nitro: CSCC(=O)Nc1cccc([N+](=O)[O-])c1; CSCC(=O)Nc1c[c]cc([N+](=O)[O-])c1 + [H]; 113.4
carboxy: CSCC(=O)Nc1cccc(C(=O)O)c1; CSCC(=O)Nc1c[c]cc(C(=O)O)c1 + [H]; 113.0
vinyl: C=Cc1cccc(NC(=O)CSC)c1; C=Cc1c[c]cc(NC(=O)CSC)c1 + [H]; 112.9
acetoxy: CSCC(=O)Nc1cccc(OC(C)=O)c1; CSCC(=O)Nc1c[c]cc(OC(C)=O)c1 + [H]; 113.1

amino: CN(C)c1cccc(CCN)c1; CN(C)c1c[c]cc(CCN)c1 + [H]; 112.0
ethyl: CCCCc1cccc(N(C)C)c1; CCCCc1c[c]cc(N(C)C)c1 + [H]; 112.0
benzyl: CN(C)c1cccc(CCCc2ccccc2)c1; CN(C)c1c[c]cc(CCCc2ccccc2)c1 + [H]; 111.9
methoxycarbonyl: COC(=O)CCc1cccc(N(C)C)c1; COC(=O)CCc1c[c]cc(N(C)C)c1 + [H]; 112.1
formyl: CN(C)c1cccc(CCC=O)c1; CN(C)c1c[c]cc(CCC=O)c1 + [H]; 112.0
methylthio: CSCCc1cccc(N(C)C)c1; CSCCc1c[c]cc(N(C)C)c1 + [H]; 112.1
vinyl: C=CCCc1cccc(N(C)C)c1; C=CCCc1c[c]cc(N(C)C)c1 + [H]; 112.0
fluoro: CN(C)c1cccc(CCF)c1; CN(C)c1c[c]cc(CCF)c1 + [H]; 112.2
methoxy: COCCc1cccc(N(C)C)c1; COCCc1c[c]cc(N(C)C)c1 + [H]; 112.1
cyano: CN(C)c1cccc(CCC#N)c1; CN(C)c1c[c]cc(CCC#N)c1 + [H]; 112.2
trifluoromethyl: CN(C)c1cccc(CCC(F)(F)F)c1; CN(C)c1c[c]cc(CCC(F)(F)F)c1 + [H]; 112.3
acetoxy: CC(=O)OCCc1cccc(N(C)C)c1; CC(=O)OCCc1c[c]cc(N(C)C)c1 + [H]; 112.1
methylsulfonyl: CN(C)c1cccc(CCS(C)(=O)=O)c1; CN(C)c1c[c]cc(CCS(C)(=O)=O)c1 + [H]; 112.2
H: CCc1cccc(N(C)C)c1; CCc1c[c]cc(N(C)C)c1 + [H]; 112.0
nitro: CN(C)c1cccc(CC[N+](=O)[O-])c1; CN(C)c1c[c]cc(CC[N+](=O)[O-])c1 + [H]; 112.2
cyclopropyl: CN(C)c1cccc(CCC2CC2)c1; CN(C)c1c[c]cc(CCC2CC2)c1 + [H]; 112.0
acetamido: CC(=O)NCCc1cccc(N(C)C)c1; CC(=O)NCCc1c[c]cc(N(C)C)c1 + [H]; 112.1
carbamoyl: CN(C)c1cccc(CCC(N)=O)c1; CN(C)c1c[c]cc(CCC(N)=O)c1 + [H]; 112.0
methyl: CCCc1cccc(N(C)C)c1; CCCc1c[c]cc(N(C)C)c1 + [H]; 112.0
tert-butyl: CN(C)c1cccc(CCC(C)(C)C)c1; CN(C)c1c[c]cc(CCC(C)(C)C)c1 + [H]; 112.0
ethynyl: C#CCCc1cccc(N(C)C)c1; C#CCCc1c[c]cc(N(C)C)c1 + [H]; 112.2
bromo: CN(C)c1cccc(CCBr)c1; CN(C)c1c[c]cc(CCBr)c1 + [H]; 112.3
isopropyl: CC(C)CCc1cccc(N(C)C)c1; CC(C)CCc1c[c]cc(N(C)C)c1 + [H]; 112.0
hydroxymethyl: CN(C)c1cccc(CCCO)c1; CN(C)c1c[c]cc(CCCO)c1 + [H]; 112.0
carboxy: CN(C)c1cccc(CCC(=O)O)c1; CN(C)c1c[c]cc(CCC(=O)O)c1 + [H]; 112.1
phenyl: CN(C)c1cccc(CCc2ccccc2)c1; CN(C)c1c[c]cc(CCc2ccccc2)c1 + [H]; 112.0
aminomethyl: CN(C)c1cccc(CCCN)c1; CN(C)c1c[c]cc(CCCN)c1 + [H]; 111.9
hydroxy: CN(C)c1cccc(CCO)c1; CN(C)c1c[c]cc(CCO)c1 + [H]; 112.1
dimethylamino: CN(C)CCc1cccc(N(C)C)c1; CN(C)CCc1c[c]cc(N(C)C)c1 + [H]; 112.1
chloro: CN(C)c1cccc(CCCl)c1; CN(C)c1c[c]cc(CCCl)c1 + [H]; 112.2
acetyl: CC(=O)CCc1cccc(N(C)C)c1; CC(=O)CCc1c[c]cc(N(C)C)c1 + [H]; 112.1
mercapto: CN(C)c1cccc(CCS)c1; CN(C)c1c[c]cc(CCS)c1 + [H]; 112.1

sulfooxy: NCc1ccc(OS(=O)(=O)O)cc1; NCc1c[c]c(OS(=O)(=O)O)cc1 + [H]; 115.2
fluoro: NCc1ccc(F)cc1; NCc1c[c]c(F)cc1 + [H]; 114.8
hydroxy: NCc1ccc(O)cc1; NCc1c[c]c(O)cc1 + [H]; 112.9
acetamido: CC(=O)Nc1ccc(CN)cc1; CC(=O)Nc1[c]cc(CN)cc1 + [H]; 112.9
chloromethyl: NCc1ccc(CCl)cc1; NCc1c[c]c(CCl)cc1 + [H]; 112.8
nitro: NCc1ccc([N+](=O)[O-])cc1; NCc1c[c]c([N+](=O)[O-])cc1 + [H]; 115.2
4-methylphenyl: Cc1ccc(-c2ccc(CN)cc2)cc1; Cc1ccc(-c2[c]cc(CN)cc2)cc1 + [H]; 112.1
mercapto: NCc1ccc(S)cc1; NCc1c[c]c(S)cc1 + [H]; 112.5
phenyl: NCc1ccc(-c2ccccc2)cc1; NCc1c[c]c(-c2ccccc2)cc1 + [H]; 112.2
2-oxopropyl: CC(=O)Cc1ccc(CN)cc1; CC(=O)Cc1[c]cc(CN)cc1 + [H]; 112.3
dimethylamino: CN(C)c1ccc(CN)cc1; CN(C)c1[c]cc(CN)cc1 + [H]; 111.0
tert-butyl: CC(C)(C)c1ccc(CN)cc1; CC(C)(C)c1[c]cc(CN)cc1 + [H]; 111.1
methoxy: COc1ccc(CN)cc1; COc1[c]cc(CN)cc1 + [H]; 112.2
methylthio: CSc1ccc(CN)cc1; CSc1[c]cc(CN)cc1 + [H]; 111.8
isopropyl: CC(C)c1ccc(CN)cc1; CC(C)c1[c]cc(CN)cc1 + [H]; 111.8
4-fluorophenyl: NCc1ccc(-c2ccc(F)cc2)cc1; NCc1c[c]c(-c2ccc(F)cc2)cc1 + [H]; 112.1